(CdS)8 clusters by shape (±0.017 eV), computed

| shape | neighbours per atom | length × width × height (Å) | energy above the lowest (eV) |
| --- | --- | --- | --- |
| hollow cage | 3.0 | 6.6 × 4.4 × 4.4 | 0.00 |
| block of 2 × 2 × 4 atoms | 3.5 | 7.6 × 3.0 × 3.0 | 1.58 |
| stack of 2 rings of 8 atoms | 3.0 | 6.2 × 6.2 × 2.9 | 0.64 |

Lowest (Å):
16
Cd8S8
S      -0.985     -3.443      2.365
Cd     -2.486     -1.306      2.395
Cd      0.525     -1.622      2.949
S      -1.173      0.156      3.836
Cd     -1.076     -2.750     -0.016
S      -3.264     -1.432      0.063
S       2.092     -0.054      1.882
S       0.774     -2.637     -1.577
Cd      1.989     -0.687     -0.455
Cd     -0.089      1.281      1.910
Cd     -2.380      0.594     -0.932
S      -1.157      2.561      0.151
Cd      0.172     -0.740     -3.022
S      -1.594      0.923     -3.262
S       2.208      0.788     -2.437
Cd      0.242      2.090     -1.815

* * *

(LiI)9 clusters by shape (from a machine-learned potential, ±0.4 kcal/mol)

| shape | neighbours per atom | length × width × height (Å) | energy above the lowest of the shapes tried (kcal/mol) |
| --- | --- | --- | --- |
| stack of 3 rings of 6 atoms | 3.3 | 5.9 × 5.8 × 5.3 | 1.7 |
| block of 2 × 3 × 3 atoms | 3.7 | 6.0 × 6.0 × 3.4 | 0.0 |

Lowest (Å):
atom,x,y,z
Li,0.418,0.231,0.181
I,-0.387,-0.276,2.686
Li,0.394,0.200,5.204
I,-0.372,2.744,-0.303
Li,-0.117,2.727,2.706
I,-0.403,2.707,5.713
Li,0.409,5.253,0.212
I,-0.398,5.726,2.724
Li,0.384,5.224,5.237
I,2.993,-0.052,-0.094
Li,2.519,-0.021,2.702
I,2.964,-0.087,5.503
Li,2.530,2.746,-0.033
I,2.712,2.731,2.722
Li,2.495,2.713,5.473
I,2.982,5.549,-0.058
Li,2.508,5.484,2.738
I,2.954,5.515,5.537

* * *

(NaF)16 clusters by shape (±0.017 eV)

shape,neighbours per atom,length × width × height (Å),energy above the lowest of the shapes tried (eV)
stack of 4 rings of 8 atoms,3.5,6.6 × 5.4 × 5.4,1.02
hollow cage,3.0,7.2 × 7.2 × 7.0,2.19
block of 2 × 4 × 4 atoms,4.0,6.7 × 6.7 × 2.3,0.00
block of 2 × 2 × 8 atoms,3.8,15.2 × 2.3 × 2.3,1.13

Lowest (Å):
Na 0.115 0.162 0.177
F -0.009 0.051 2.325
Na 0.019 0.078 4.517
F 0.052 0.143 6.684
F -0.010 2.310 0.056
Na -0.019 2.298 2.302
F -0.032 2.304 4.514
Na 0.005 2.311 6.740
Na 0.018 4.503 0.072
F -0.032 4.511 2.297
Na -0.032 4.517 4.510
F -0.033 4.504 6.757
F 0.055 6.671 0.128
Na 0.011 6.738 2.295
F -0.029 6.765 4.488
Na 0.087 6.651 6.636
F 2.230 0.134 0.148
Na 2.262 0.080 2.315
F 2.289 0.063 4.507
Na 2.167 0.183 6.655
Na 2.260 2.301 0.084
F 2.289 2.304 2.309
Na 2.275 2.309 4.520
F 2.276 2.330 6.767
F 2.288 4.492 0.057
Na 2.274 4.515 2.303
F 2.277 4.520 4.514
Na 2.237 4.521 6.739
Na 2.170 6.640 0.167
F 2.280 6.761 2.315
Na 2.242 6.745 4.506
F 2.201 6.689 6.675